# Electron affinities of radicals, computed (gas phase, 298.15 K, ±0.6 kcal/mol)

{"radical": "CC#CC(=O)[CH]c1ccc(C(F)(F)F)cc1", "anion": "CC#CC(=O)[CH-]c1ccc(C(F)(F)F)cc1", "electron_affinity_kcal_per_mol": 61.4}